Conformers (calculated, gas phase, atoms numbered as in the SMILES, hydrogens last, from a machine-learned potential, ±0.1 kcal/mol):

C=C[C@@H](CN)O/C=C\S(C)(=O)=O

conformer	shape	energy above the lowest (kcal/mol)
1	C1-C2-C3-C4 115°; C2-C3-C4-N5 175°; C3-C4-N5-H19 -81°; C2-C3-O6-C7 139°; C3-O6-C7-C8 153°; hydrogen bond N5-H···O12 2.22 Å	0.00
2	C1-C2-C3-C4 122°; C2-C3-C4-N5 179°; C3-C4-N5-H19 68°; C2-C3-O6-C7 81°; C3-O6-C7-C8 156°	0.53
3	C1-C2-C3-C4 111°; C2-C3-C4-N5 60°; C3-C4-N5-H19 -64°; C2-C3-O6-C7 164°; C3-O6-C7-C8 151°; hydrogen bond N5-H···O12 2.21 Å	1.36
4	C1-C2-C3-C4 23°; C2-C3-C4-N5 63°; C3-C4-N5-H19 64°; C2-C3-O6-C7 158°; C3-O6-C7-C8 151°; hydrogen bond N5-H···O12 2.22 Å	1.82
5	C1-C2-C3-C4 116°; C2-C3-C4-N5 -177°; C3-C4-N5-H19 -67°; C2-C3-O6-C7 71°; C3-O6-C7-C8 -147°	1.95

C#Cc1ccc2cccc(C(C)(C)C)c2c1

conformer	shape	energy above the lowest (kcal/mol)
1	C9-C10-C11-C12 118°	0.00
2	C9-C10-C11-C12 180°	4.65